# Calculated conformers of N[C@@]1(O)CC[C@@H](C(=O)O)[C@@H]1S (isolated molecules, atoms numbered as in the SMILES, hydrogens last, ±0.004 eV)

{"conformer": "1", "shape": "H12-N1-C2-O3 61°; N1-C2-O3-H14 -72°; C5-C6-C7-O8 93°; C6-C7-O9-H20 177°; C6-C10-S11-H22 157°", "energy_above_the_lowest_ev": 0.000}
{"conformer": "2", "shape": "H12-N1-C2-O3 74°; N1-C2-O3-H14 38°; C5-C6-C7-O8 87°; C6-C7-O9-H20 178°; C6-C10-S11-H22 -68°", "energy_above_the_lowest_ev": 0.007}
{"conformer": "3", "shape": "H12-N1-C2-O3 -52°; N1-C2-O3-H14 -71°; C5-C6-C7-O8 88°; C6-C7-O9-H20 177°; C6-C10-S11-H22 177°", "energy_above_the_lowest_ev": 0.014}